Relaxed molecules, calculated positions (Å). Atoms in no particular order

{"atoms": ["C", "H", "C", "C", "H", "H", "H", "C", "C", "H", "C", "C", "H", "H", "Si", "C", "O", "C", "H", "N", "H", "C", "H", "H"],
 "positions": [[0.473, 1.65, 0.149], [-1.148, -4.658, 2.844], [0.134, -0.632, 1.064], [-0.191, -1.95, 1.176], [1.208, -4.671, 3.292], [-0.302, -3.634, 4.865], [-0.883, 2.877, -4.011], [0.074, 0.325, -0.035], [-0.099, 3.138, -3.301], [0.848, 3.141, -3.841], [0.405, 2.552, -0.904], [0.108, -2.275, 2.529], [-0.708, -1.095, -1.449], [-0.821, 0.514, -3.3], [-0.037, -3.897, 3.444], [-0.454, 0.836, -2.334], [0.595, -0.183, 2.245], [-0.056, 2.162, -2.16], [-0.591, -2.597, 0.418], [0.575, -1.227, 3.171], [0.831, 1.969, 1.117], [-0.392, -0.073, -1.289], [-0.282, 4.149, -2.945], [0.712, 3.578, -0.744]]}

Bonds of each atom but hydrogen, with their lengths:
C1: C8 1.396, C11 1.388, H21 1.080
C3: C4 1.362, C8 1.459, O17 1.345
C4: C3 1.362, C12 1.423, H19 1.074
C8: C1 1.396, C3 1.459, C22 1.396
C9: H7 1.089, H10 1.090, C18 1.502, H23 1.087
C11: C1 1.388, C18 1.394, H24 1.083
C12: C4 1.423, Si15 1.868, N20 1.315
Si15: H2 1.474, H5 1.474, H6 1.469, C12 1.868
C16: H14 1.082, C18 1.395, C22 1.386
O17: C3 1.345, N20 1.396
C18: C9 1.502, C11 1.394, C16 1.395
N20: C12 1.315, O17 1.396
C22: C8 1.396, H13 1.082, C16 1.386

Aromatic bonds: C1:C8, C1:C11, C3:C4, C3:O17, C4:C12, C8:C22, C11:C18, C12:N20, C16:C18, C16:C22, O17:N20

SMILES: Cc1ccc(-c2cc([SiH3])no2)cc1

Atoms in the order of the SMILES: C9, C18, C11, C1, C8, C3, C4, C12, Si15, N20, O17, C22, C16


{"atoms": ["N", "C", "H", "C", "N", "C", "C", "H", "H", "C", "N", "H", "S", "C", "C", "C", "H", "H", "H"],
 "positions": [[-1.048, -1.361, -1.343], [1.073, -0.433, -0.525], [-0.408, 2.063, 3.22], [-0.501, 0.989, -1.793], [-0.919, 2.065, -1.866], [0.524, -0.065, 0.815], [-0.001, -0.402, -1.643], [1.87, 0.256, -0.8], [-1.753, -1.361, -2.069], [-0.49, -0.087, 3.072], [1.174, -1.111, -3.888], [0.665, 2.085, 0.817], [-0.048, -1.264, 1.911], [0.644, -0.795, -2.911], [0.372, 1.189, 1.342], [-0.211, 1.177, 2.638], [-1.495, -1.112, -0.468], [1.481, -1.444, -0.521], [-0.925, -0.389, 4.009]]}

Bonds of each atom but hydrogen, with their lengths:
N1: C7 1.451, H9 1.012, H17 1.014
C2: C6 1.494, C7 1.551, H8 1.089, H18 1.090
C4: N5 1.157, C7 1.486
N5: C4 1.157
C6: C2 1.494, S13 1.722, C15 1.369
C7: N1 1.451, C2 1.551, C4 1.486, C14 1.476
C10: S13 1.711, C16 1.365, H19 1.076
N11: C14 1.156
S13: C6 1.722, C10 1.711
C14: C7 1.476, N11 1.156
C15: C6 1.369, H12 1.079, C16 1.421
C16: H3 1.078, C10 1.365, C15 1.421

Triple bonds: C4#N5, N11#C14
Aromatic bonds: C6:S13, C6:C15, C10:S13, C10:C16, C15:C16

SMILES: N#CC(N)(C#N)Cc1cccs1

Atoms in the order of the SMILES: N5, C4, C7, N1, C14, N11, C2, C6, C15, C16, C10, S13


{"atoms": ["C", "O", "C", "C", "S", "H", "H", "C", "H", "H", "H", "H", "C", "O", "C", "H", "O", "H", "H", "H"],
 "positions": [[2.472, 0.126, -1.538], [0.367, -0.908, 2.99], [-1.384, 0.839, 2.208], [0.0, -0.193, -0.762], [-0.551, -0.689, 1.912], [2.705, 0.894, -0.801], [-1.497, -0.941, -2.062], [0.445, -0.352, 0.492], [-2.084, -0.604, -0.427], [1.491, -0.28, 0.751], [3.012, 0.332, -2.456], [2.789, -0.834, -1.132], [-1.422, -0.263, -1.214], [-1.54, -1.675, 1.593], [0.998, 0.114, -1.85], [-0.646, 1.613, 2.398], [0.588, 0.348, -2.967], [-1.998, 0.674, 3.091], [-2.006, 1.084, 1.351], [-1.735, 0.716, -1.578]]}

Bonds of each atom but hydrogen, with their lengths:
C1: H6 1.090, H11 1.085, H12 1.089, C15 1.507
O2: S5 1.433
C3: S5 1.765, H16 1.086, H18 1.088, H19 1.087
C4: C8 1.340, C13 1.494, C15 1.508
S5: O2 1.433, C3 1.765, C8 1.767, O14 1.433
C8: C4 1.340, S5 1.767, H10 1.080
C13: C4 1.494, H7 1.088, H9 1.083, H20 1.090
O14: S5 1.433
C15: C1 1.507, C4 1.508, O17 1.213
O17: C15 1.213

Double bonds: O2=S5, C4=C8, S5=O14, C15=O17

SMILES: CC(=O)/C(C)=C/S(C)(=O)=O

Atoms in the order of the SMILES: C1, C15, O17, C4, C13, C8, S5, C3, O2, O14